Computed conformers (gas phase, atoms numbered as in the SMILES, hydrogens last, from a machine-learned potential, ±0.4 kJ/mol):

C/C(=C/n1ccnc1)[C@]1(NS(=O)(=O)c2nnco2)C[C@H]1Cl:

| conformer | shape | ΔE (kJ/mol) |
| --- | --- | --- |
| 1 | C2-C3-N4-C5 116°; C1-C2-C9-N10 -54°; C2-C9-N10-S11 -72°; C9-N10-S11-O12 47°; N10-S11-C14-N15 -40° | 0.0 |
| 2 | C2-C3-N4-C5 -58°; C1-C2-C9-N10 -53°; C2-C9-N10-S11 -71°; C9-N10-S11-O12 40°; N10-S11-C14-N15 -28° | 6.5 |
| 3 | C2-C3-N4-C5 151°; C1-C2-C9-N10 128°; C2-C9-N10-S11 -67°; C9-N10-S11-O12 -148°; N10-S11-C14-N15 -103° | 10.2 |
| 4 | C2-C3-N4-C5 -42°; C1-C2-C9-N10 130°; C2-C9-N10-S11 -87°; C9-N10-S11-O12 -167°; N10-S11-C14-N15 14° | 12.0 |
| 5 | C2-C3-N4-C5 -1°; C1-C2-C9-N10 101°; C2-C9-N10-S11 -91°; C9-N10-S11-O12 6°; N10-S11-C14-N15 -102° | 24.1 |

C/C(=C/n1ccnc1)[C@]1(NS(=O)(=O)c2nnco2)C[C@@H]1Cl:

| conformer | shape | ΔE (kJ/mol) |
| --- | --- | --- |
| 1 | C2-C3-N4-C5 116°; C1-C2-C9-N10 134°; C2-C9-N10-S11 -81°; C9-N10-S11-O12 171°; N10-S11-C14-N15 -95° | 0.0 |
| 2 | C2-C3-N4-C5 -54°; C1-C2-C9-N10 132°; C2-C9-N10-S11 -75°; C9-N10-S11-O12 144°; N10-S11-C14-N15 11° | 2.8 |
| 3 | C2-C3-N4-C5 -35°; C1-C2-C9-N10 -59°; C2-C9-N10-S11 -77°; C9-N10-S11-O12 -48°; N10-S11-C14-N15 58° | 3.8 |
| 4 | C2-C3-N4-C5 128°; C1-C2-C9-N10 129°; C2-C9-N10-S11 168°; C9-N10-S11-O12 172°; N10-S11-C14-N15 82° | 11.6 |
| 5 | C2-C3-N4-C5 120°; C1-C2-C9-N10 -82°; C2-C9-N10-S11 63°; C9-N10-S11-O12 30°; N10-S11-C14-N15 -20° | 12.6 |

c1cc2ccc(CCC[C@H]3CCCCCCO3)cc2cn1:

| conformer | shape | ΔE (kJ/mol) |
| --- | --- | --- |
| 1 | C5-C6-C7-C8 -71°; C6-C7-C8-C9 -65°; C7-C8-C9-C10 180°; C8-C9-C10-C11 176° | 0.0 |
| 2 | C5-C6-C7-C8 -87°; C6-C7-C8-C9 178°; C7-C8-C9-C10 -69°; C8-C9-C10-C11 177° | 0.9 |
| 3 | C5-C6-C7-C8 -102°; C6-C7-C8-C9 61°; C7-C8-C9-C10 179°; C8-C9-C10-C11 173° | 0.9 |
| 4 | C5-C6-C7-C8 -87°; C6-C7-C8-C9 178°; C7-C8-C9-C10 175°; C8-C9-C10-C11 172° | 1.1 |
| 5 | C5-C6-C7-C8 -95°; C6-C7-C8-C9 61°; C7-C8-C9-C10 75°; C8-C9-C10-C11 169° | 1.5 |

C=C/C=C/[C@H]1CO1:

| conformer | shape | ΔE (kJ/mol) |
| --- | --- | --- |
| 1 | C1-C2-C3-C4 179°; C3-C4-C5-C6 151° | 0.0 |
| 2 | C1-C2-C3-C4 180°; C3-C4-C5-C6 -68° | 2.5 |
| 3 | C1-C2-C3-C4 -33°; C3-C4-C5-C6 153° | 12.6 |
| 4 | C1-C2-C3-C4 -34°; C3-C4-C5-C6 -69° | 14.7 |